**Geometry, computed (gas phase, Å, at the energy minimum)**

39
C11H24N2OSi
H 0.0771 4.0535 2.6296
C 0.6999 -0.7052 -3.2633
C -0.5915 -3.3754 -2.6917
H 2.3614 -2.9322 -1.4358
H 1.2652 0.1521 -2.9005
H 1.1645 1.7111 3.8911
O -1.8821 -2.1582 -0.1030
H -1.4901 -3.1201 -3.2574
H -0.1668 -0.3270 -3.8080
H 0.1145 -3.8234 -3.3925
C 0.4429 2.0753 0.7957
C 0.0896 1.0271 -0.2570
C 1.2405 2.4250 3.0749
C 1.6301 -2.3799 -0.8439
C -0.6945 2.4043 1.7681
H 1.6100 0.6219 1.9095
H -1.9410 1.3663 2.9718
H 2.1365 -1.5194 -0.4047
H -2.5124 0.8793 0.5563
H -0.5488 1.4890 -1.0185
H 0.7061 3.0066 0.2863
H 2.5506 2.0025 1.3535
H 1.3289 -1.2394 -3.9779
H 1.3003 -3.0253 -0.0284
H -1.8768 -0.5216 -1.3899
C -1.7990 0.3319 1.1979
H -2.1987 -2.7750 -0.7654
H -0.8509 -4.1429 -1.9614
C -1.1668 -1.0967 -0.7754
C 1.5835 1.6990 1.7527
N -1.2538 1.1621 2.2595
H -1.4503 3.0601 1.3116
H -2.3282 -0.5080 1.6398
Si 0.1738 -1.8635 -1.8904
C -0.6557 -0.1737 0.3238
H 1.0022 0.7110 -0.7670
H 0.0139 -0.7476 0.9707
N -0.0695 3.0870 2.8893
H 1.9855 3.1695 3.3498

Structure: C[Si](C)(C)[C@@H](O)[C@@H]1CN[C@H]2NCC[C@H]2C1

42
C12H25F2NOSi
F -2.6208 -3.4016 -1.4559
H 0.7390 -0.0241 4.3689
H -1.1216 2.4104 -3.3242
H 0.8416 4.3904 -1.9426
H 2.5125 3.8948 -1.6764
H 1.5032 -0.4382 2.0572
Si 1.0867 1.9572 -2.2614
H -2.7431 -1.8480 0.4131
H -0.7110 -3.4932 -0.8604
C -1.7057 -3.2982 -0.4654
C -0.3150 1.6903 -3.4730
H -0.4660 -0.3188 -1.0522
H -1.4140 2.0764 -0.9319
C 0.0110 -0.2706 3.5949
C 0.4339 1.5631 -0.5254
C -0.4042 -0.2528 1.0879
O -0.7615 2.3342 -0.2758
H 2.9382 1.0776 -3.6512
C -0.3503 -1.7478 3.6518
H 0.5558 -2.3484 3.5263
F -1.9943 -4.3399 0.3959
H -1.3130 0.3458 1.2144
H 0.7894 1.1610 2.1871
C 0.1970 0.0766 -0.2777
C -1.3418 -2.0954 2.5503
H -2.2695 -1.5353 2.7153
C 1.6359 3.7384 -2.3067
H 3.3065 0.8909 -1.9393
C 2.5097 0.8195 -2.6815
C -0.8134 -1.7280 1.1646
H -0.7691 -2.0074 4.6246
H -0.7351 0.6861 -3.3963
H 1.1508 1.9420 0.2079
H -1.5985 -3.1541 2.5695
N -1.7935 -2.0358 0.1170
C 0.5596 0.0957 2.2220
H 2.1868 -0.2213 -2.7277
H 1.1536 -0.4487 -0.3822
H 0.0759 -2.3357 0.9573
H -0.8831 0.3262 3.7971
H 1.8941 4.0497 -3.3198
H 0.0431 1.8171 -4.4960

Structure: C[Si](C)(C)[C@@H](O)C[C@@H]1CCCC[C@H]1NC(F)F

35
C11H18N2O3Si
O -1.7459 -1.6546 2.7540
H -5.1733 -1.3722 1.5878
C -0.1225 0.9687 -0.0838
O -0.4706 0.1632 2.6565
C -1.6006 0.7164 0.0278
H 2.8142 -0.8856 1.4718
H 2.7271 0.8772 1.5085
C -3.5820 -0.3651 0.9204
H -3.6933 -1.7475 2.4097
C -1.4642 -0.6148 2.1973
C 3.2049 -1.4339 -1.7454
H 2.4626 2.4677 -1.1109
H -0.0760 -0.3281 3.3889
O 0.3890 -1.4418 0.0063
H -0.5111 -1.7439 -0.1427
C 3.1173 0.0239 0.9521
H 0.0274 1.8359 -0.7291
H 3.9334 1.7533 -1.7626
C -2.4194 1.1882 -0.9970
C -3.7691 0.8808 -0.9842
N -4.3507 0.1194 -0.0635
H 0.3174 1.1851 0.8838
C 2.8556 1.6140 -1.6644
H -4.4219 1.2555 -1.7627
Si 2.4795 -0.0009 -0.8007
N -4.2353 -1.1215 1.8410
H 4.2939 -1.3764 -1.7747
H 4.2065 0.0817 0.9730
H -2.0041 1.7900 -1.7926
C 0.5974 -0.2283 -0.7294
H 2.4286 1.6374 -2.6683
H 2.8439 -1.4521 -2.7745
H 2.9262 -2.3763 -1.2738
H 0.2087 -0.3489 -1.7493
C -2.1938 -0.0668 1.0307

Structure: C[Si](C)(C)[C@@H](O)Cc1ccnc(N)c1C(=O)O